Vibrations of CS[C@H]1CCC[C@@H]1O, C6H12OS (calculated, isolated molecules, harmonic)

Vibrational wavenumbers, cm⁻¹: 44, 55, 133, 168, 204, 222, 352, 372, 407, 458, 544, 609, 726, 769, 781, 895, 917, 954, 972, 978, 996, 1027, 1078, 1099, 1148, 1186, 1204, 1258, 1278, 1281, 1294, 1323, 1329, 1340, 1360, 1394, 1428, 1480, 1490, 1496, 1504, 1523, 2977, 3042, 3051, 3060, 3064, 3074, 3104, 3120, 3130, 3140, 3147, 3775
Zero-point energy: 109.7 kcal/mol
Entropy at 298.15 K (vibrations below 60 cm^-1 counted as 60): 396.8 J/(mol K)
Rotational constants (GHz): 2.499, 1.324, 1.033